**Bond lengths and angles (computed, gas phase, atoms numbered as in the SMILES, hydrogens last)**

CS(=O)(=O)CC(O)O

bond	length (Å)
C1-S2	1.761
S2=O3	1.431
S2=O4	1.442
S2-C5	1.782
C5-C6	1.524
C6-O7	1.386
C6-O8	1.413

angle	value (degrees)
C1-S2-O3	108.1
C1-S2-O4	108.1
C1-S2-C5	105.8
O3-S2-O4	119.4
O3-S2-C5	107.2
O4-S2-C5	107.5
S2-C5-C6	115.3
C5-C6-O7	113.7
C5-C6-O8	106.9
O7-C6-O8	112.2

C#C[SiH2]Cc1ccc(F)cc1

bond	length (Å)
C1#C2	1.213
C2-Si3	1.825
Si3-C4	1.874
C4-C5	1.503
C5:C6	1.396
C6:C7	1.390
C7:C8	1.382
C8-F9	1.345
C8:C10	1.382
C10:C11	1.390
C11:C5	1.396

angle	value (degrees)
C1-C2-Si3	178.6
C2-Si3-C4	109.3
Si3-C4-C5	111.7
C4-C5-C6	120.9
C4-C5-C11	120.7
C6-C5-C11	118.4
C5-C6-C7	121.2
C6-C7-C8	118.6
C7-C8-F9	119.0
C7-C8-C10	122.1
F9-C8-C10	118.9
C8-C10-C11	118.5
C10-C11-C5	121.3

O=Cc1cccc(NC(=O)CC(F)(F)F)c1

bond	length (Å)
O1=C2	1.210
C2-C3	1.478
C3:C4	1.392
C4:C5	1.389
C5:C6	1.390
C6:C7	1.400
C7-N8	1.407
N8-C9	1.363
C9=O10	1.213
C9-C11	1.525
C11-C12	1.506
C12-F13	1.349
C12-F14	1.333
C12-F15	1.333
C7:C16	1.391
C16:C3	1.390

angle	value (degrees)
O1-C2-C3	124.2
C2-C3-C4	119.7
C2-C3-C16	119.8
C4-C3-C16	120.4
C3-C4-C5	119.3
C4-C5-C6	121.0
C5-C6-C7	119.5
C6-C7-N8	123.4
C6-C7-C16	119.8
N8-C7-C16	116.8
C7-N8-C9	128.2
N8-C9-O10	125.0
N8-C9-C11	114.7
O10-C9-C11	120.3

CN[C@@]1(/N=N/c2nc[nH]c2SC)CCNC1

bond	length (Å)
C1-N2	1.461
N2-C3	1.443
C3-N4	1.481
N4=N5	1.248
N5-C6	1.403
C6:N7	1.372
N7:C8	1.309
C8:N9	1.361
N9:C10	1.374
C10-S11	1.739
S11-C12	1.809
C3-C13	1.531
C13-C14	1.547
C14-N15	1.472
N15-C16	1.452
C16-C3	1.544
C10:C6	1.380

angle	value (degrees)
C1-N2-C3	113.3
N2-C3-N4	109.1
N2-C3-C13	113.5
N2-C3-C16	111.5
N4-C3-C13	114.5
N4-C3-C16	105.5
C13-C3-C16	102.4
C3-N4-N5	113.9
N4-N5-C6	114.6
N5-C6-N7	126.8
N5-C6-C10	122.0
N7-C6-C10	111.3
C6-N7-C8	104.7
N7-C8-N9	112.3